**Computed reaction thermochemistry (gas phase, 298.15 K, machine-learned potential, ±0.04 eV)**

| reaction | ΔH (eV) | Gibbs energy of reaction (eV) | log10 K |
| --- | --- | --- | --- |
| O=C(NCC(F)(F)F)c1cccc(Br)c1 + Cl = O=C(NCC(F)(F)F)c1cccc(Cl)c1 + Br | 0.047 | 0.046 | -0.8 |
| O=C(NCC(F)(F)F)c1cccc(Br)c1 + O = NCC(F)(F)F + O=C(O)c1cccc(Br)c1 | 0.114 | 0.035 | -0.6 |
| O=C(NCC(F)(F)F)c1cccc(Br)c1 + ClCl = O=C(NC(Cl)C(F)(F)F)c1cccc(Br)c1 + Cl | -1.118 | -1.081 | 18.3 |
| O=C(NCC(F)(F)F)c1cccc(Br)c1 + O[N+](=O)[O-] = O=C(NCC(F)(F)F)c1cccc(Br)c1[N+](=O)[O-] + O | -0.924 | -0.851 | 14.4 |
| O=C(NCC(F)(F)F)c1cccc(C(F)(F)F)c1 + ClCl = O=C(NCC(F)(F)F)c1cc(Cl)cc(C(F)(F)F)c1 + Cl | -1.204 | -1.177 | 19.9 |
| O=C(NCC(F)(F)F)c1cccc(C(F)(F)F)c1 + O[N+](=O)[O-] = O=C(NCC(F)(F)F)c1ccc([N+](=O)[O-])c(C(F)(F)F)c1 + O | -0.898 | -0.820 | 13.9 |
| O=C(NCC(F)(F)F)c1cccc(C(F)(F)F)c1 + ClCl = O=C(NC(Cl)C(F)(F)F)c1cccc(C(F)(F)F)c1 + Cl | -1.103 | -1.069 | 18.1 |
| O=C(NCC(F)(F)F)c1cccc(C(F)(F)F)c1 + ClCl = O=C(NCC(F)(F)F)c1cccc(C(F)(F)F)c1Cl + Cl | -1.004 | -0.960 | 16.2 |
| O=C(NCC(F)(F)F)c1cccc(C2CC2)c1 + ClCl = O=C(NCC(F)(F)F)c1cccc(C2CC2Cl)c1 + Cl | -1.211 | -1.182 | 20.0 |
| O=C(NCC(F)(F)F)c1cccc(C2CC2)c1 + [H][H] = CCCc1cccc(C(=O)NCC(F)(F)F)c1 | -1.536 | -1.196 | 20.2 |
| O=C(NCC(F)(F)F)c1cccc(C2CC2)c1 + ClCl = O=C(NCC(F)(F)F)c1ccc(Cl)c(C2CC2)c1 + Cl | -1.238 | -1.210 | 20.5 |
| O=C(NCC(F)(F)F)c1cccc(C2CC2)c1 + O[N+](=O)[O-] = O=C(NCC(F)(F)F)c1cc(C2CC2)ccc1[N+](=O)[O-] + O | -1.062 | -0.987 | 16.7 |
| O=C(NCC(F)(F)F)c1cccc(CO)c1 = O=Cc1cccc(C(=O)NCC(F)(F)F)c1 + [H][H] | 0.616 | 0.257 | -4.3 |
| O=C(NCC(F)(F)F)c1cccc(CO)c1 + C = CC(F)(F)F + CNC(=O)c1cccc(CO)c1 | 0.033 | -0.077 | 1.3 |
| O=C(NCC(F)(F)F)c1cccc(CO)c1 + O[N+](=O)[O-] = O=C(NCC(F)(F)F)c1cc(CO)cc([N+](=O)[O-])c1 + O | -1.266 | -1.196 | 20.2 |
| O=C(NCC(F)(F)F)c1cccc(CO)c1 + ClCl = O=C(NCC(F)(F)F)c1cc(Cl)cc(CO)c1 + Cl | -1.245 | -1.215 | 20.5 |
| O=C(NCC(F)(F)F)c1cccc(S)c1 + O[N+](=O)[O-] = O=C(NCC(F)(F)F)c1ccc([N+](=O)[O-])c(S)c1 + O | -1.110 | -1.020 | 17.2 |
| O=C(NCC(F)(F)F)c1cccc(S)c1 + O = NCC(F)(F)F + O=C(O)c1cccc(S)c1 | 0.121 | 0.040 | -0.7 |
| O=C(NCC(F)(F)F)c1cccc(S)c1 + C = Cc1cccc(S)c1 + O=CNCC(F)(F)F | 0.370 | 0.207 | -3.5 |
| O=C(NCC(F)(F)F)c1cccc(S)c1 + O[N+](=O)[O-] = O=C(NCC(F)(F)F)c1cc(S)cc([N+](=O)[O-])c1 + O | -1.248 | -1.175 | 19.9 |
| O=C(NCC1CC1)c1cccc(Br)c1 + Cl = O=C(NCC1CC1)c1cccc(Cl)c1 + Br | 0.047 | 0.044 | -0.7 |
| O=C(NCC1CC1)c1cccc(Br)c1 + [H][H] = CC(C)CNC(=O)c1cccc(Br)c1 | -1.652 | -1.294 | 21.9 |
| O=C(NCC1CC1)c1cccc(Br)c1 + ClCl = O=C(NCC1CC1)c1ccc(Cl)c(Br)c1 + Cl | -1.179 | -1.148 | 19.4 |
| O=C(NCC1CC1)c1cccc(Br)c1 + O[N+](=O)[O-] = O=C(NCC1CC1)c1cc(Br)ccc1[N+](=O)[O-] + O | -1.068 | -0.986 | 16.7 |
| O=C(NCC1CC1)c1cccc(C(F)(F)F)c1 + ClCl = O=C(NC(Cl)C1CC1)c1cccc(C(F)(F)F)c1 + Cl | -1.342 | -1.317 | 22.3 |
| O=C(NCC1CC1)c1cccc(C(F)(F)F)c1 + C = Cc1cccc(C(=O)NCC2CC2)c1 + FC(F)F | 0.213 | 0.098 | -1.7 |
| O=C(NCC1CC1)c1cccc(C(F)(F)F)c1 + ClCl = O=C(NCC1CC1Cl)c1cccc(C(F)(F)F)c1 + Cl | -1.216 | -1.174 | 19.8 |
| O=C(NCC1CC1)c1cccc(C(F)(F)F)c1 + [H][H] = CCCCNC(=O)c1cccc(C(F)(F)F)c1 | -1.563 | -1.228 | 20.8 |
| O=C(NCC1CC1)c1cccc(CO)c1 + O[N+](=O)[O-] = O=C(NCC1CC1)c1cc(CO)cc([N+](=O)[O-])c1 + O | -1.304 | -1.235 | 20.9 |
| O=C(NCC1CC1)c1cccc(CO)c1 + ClCl = O=C(NCC1CC1)c1ccc(Cl)c(CO)c1 + Cl | -1.290 | -1.251 | 21.1 |
| O=C(NCC1CC1)c1cccc(CO)c1 + O = NCC1CC1 + O=C(O)c1cccc(CO)c1 | 0.249 | 0.178 | -3.0 |
| O=C(NCC1CC1)c1cccc(CO)c1 + [H][H] = CC(C)CNC(=O)c1cccc(CO)c1 | -1.639 | -1.286 | 21.7 |